## Bonds broken and formed (calculated, isolated molecules, 298.15 K, bond dissociation enthalpies in kJ/mol, from a machine-learned potential, ±2 kJ/mol)

N#CC1CCC(C#N)C1 + hydrogen peroxide, OO -> N#CC1CCC(O)C1 + N#CO; broken C-C in N#CC1CCC(C#N)C1 486.0, O-O in hydrogen peroxide, OO 209.5; formed C-O in N#CC1CCC(O)C1 390.6, C-O in N#CO 491.9; ΔH 695.5 - 882.5 = -187.0 kJ/mol